Conformers of CN[C@@H]1C[C@H]([Si](C)(C)CSC)[C@@H]2NS[C@@H](Cl)[C@]2(C#N)C1 (computed, isolated molecules, atoms numbered as in the SMILES, hydrogens last, from a machine-learned potential, ±0.4 kJ/mol):

conformer: shape, energy above the lowest (kJ/mol)
1: C1-N2-C3-C4 -67°; C4-C5-Si6-C7 52°; C5-Si6-C9-S10 53°; Si6-C9-S10-C11 179°; N2 on C3 equatorial; Si6 on C5 equatorial; N13 on C12 axial; C15 on C17 equatorial; C18 on C17 axial, 0.0
2: C1-N2-C3-C4 -163°; C4-C5-Si6-C7 85°; C5-Si6-C9-S10 -53°; Si6-C9-S10-C11 -68°; N2 on C3 equatorial; Si6 on C5 equatorial; N13 on C12 axial; C15 on C17 equatorial; C18 on C17 axial, 4.4
3: C1-N2-C3-C4 -165°; C4-C5-Si6-C7 -46°; C5-Si6-C9-S10 -173°; Si6-C9-S10-C11 92°; N2 on C3 equatorial; Si6 on C5 equatorial; N13 on C12 axial; C15 on C17 equatorial; C18 on C17 axial, 8.0
4: C1-N2-C3-C4 73°; C4-C5-Si6-C7 87°; C5-Si6-C9-S10 -64°; Si6-C9-S10-C11 177°; N2 on C3 equatorial; Si6 on C5 equatorial; N13 on C12 axial; C15 on C17 equatorial; C18 on C17 axial, 8.2
5: C1-N2-C3-C4 72°; C4-C5-Si6-C7 -44°; C5-Si6-C9-S10 -56°; Si6-C9-S10-C11 -90°; N2 on C3 equatorial; Si6 on C5 equatorial; N13 on C12 axial; C15 on C17 equatorial; C18 on C17 axial, 15.1